# Reaction energies (calculated, gas phase, 298.15 K, ±0.03 eV)

{"reaction": "CC(=O)c1ccc2c(C(F)(F)F)c[nH]c2c1 + CN → CN=C(C)c1ccc2c(C(F)(F)F)c[nH]c2c1 + O", "type": "imine formation with methylamine", "heat_of_reaction_ev": 0.029, "delta_g_ev": 0.084, "log10_k": -1.4}
{"reaction": "CC(=O)c1ccc2c(C(F)(F)F)c[nH]c2c1 + ClCl → CC(=O)c1cc2[nH]cc(C(F)(F)F)c2cc1Cl + Cl", "type": "chlorination of the aromatic ring", "heat_of_reaction_ev": -1.042, "delta_g_ev": -1.009, "log10_k": 17.1}
{"reaction": "CC(=O)c1ccc2c(C(F)(F)F)c[nH]c2c1 + [H][H] → CC(O)c1ccc2c(C(F)(F)F)c[nH]c2c1", "type": "hydrogenation of the C=O bond", "heat_of_reaction_ev": -0.503, "delta_g_ev": -0.124, "log10_k": 2.1}
{"reaction": "CC(=O)c1ccc2c(C(F)(F)F)c[nH]c2c1 + ClCl → O=C(CCl)c1ccc2c(C(F)(F)F)c[nH]c2c1 + Cl", "type": "chlorination of a saturated carbon", "heat_of_reaction_ev": -1.040, "delta_g_ev": -1.002, "log10_k": 16.9}
{"reaction": "CCC(N)C(=O)NCC=O + OO → CCC(N)C(=O)NCC(=O)O + O", "type": "oxidation of the C(=O)-H group with hydrogen peroxide", "heat_of_reaction_ev": -3.841, "delta_g_ev": -3.729, "log10_k": 63.0}
{"reaction": "CCC(N)C(=O)NCC=O + O → CCC(N)C(=O)NCC(O)O", "type": "hydration of the carbonyl group", "heat_of_reaction_ev": -0.445, "delta_g_ev": 0.089, "log10_k": -1.5}
{"reaction": "CCC(N)C(=O)NCC=O + ClCl → CCC(N)C(=O)NC(Cl)C=O + Cl", "type": "chlorination of a saturated carbon", "heat_of_reaction_ev": -1.260, "delta_g_ev": -1.224, "log10_k": 20.7}
{"reaction": "CCC(N)C(=O)NCC=O + C → C=O + CCNC(=O)C(N)CC", "type": "exchange of groups with methane", "heat_of_reaction_ev": 0.446, "delta_g_ev": 0.397, "log10_k": -6.7}